Computed enthalpies of isomers (isolated molecules, 298.15 K, ±1.2 kJ/mol):

C12H14ClN3O5S:

isomer,relative enthalpy (kJ/mol)
O=C(O)[C@H]1CC[C@H]2N[C@@](Cl)(C(=O)Oc3ncsn3)CC[C@@H]2O1,23.0
O=C(O)[C@H]1CC[C@H]2N[C@](Cl)(C(=O)Oc3ncsn3)CC[C@H]2O1,44.6
O=C(O)[C@H]1CC[C@H]2N[C@@](Cl)(C(=O)Oc3ncsn3)CC[C@H]2O1,0.0
O=C(O)[C@H]1CC[C@H]2N[C@](Cl)(C(=O)Oc3ncsn3)CC[C@@H]2O1,32.5

C11H12O3:

isomer,relative enthalpy (kJ/mol)
O=C(Cc1ccccc1)[C@H](O)[C@H]1CO1,0.0
O=C(Cc1ccccc1)[C@H](O)[C@@H]1CO1,4.4